Tautomers, computed (isolated molecules, 298.15 K, ±0.6 kcal/mol)

tautomer A	tautomer B	ΔH (A to B) (kcal/mol)	ΔG (A to B) (kcal/mol)
CCC(N)C(=O)NCC(C)C	CCC(=N)C(O)NCC(C)C	21.8	21.6
CCC(N)C(=O)NCC(C)C	CCC(N)=C(O)NCC(C)C	27.1	26.5
CCC(N)C(=O)NCC(C)C	CCC(N)C(O)=NCC(C)C	14.0	14.1
CCC(N)C(=O)NCC(C)C	CC=C(N)C(O)NCC(C)C	25.9	25.5
Nc1ccc(C(=O)Cc2cccs2)cc1	N=C1C=CC(=C(O)Cc2cccs2)C=C1	26.9	27.1
Nc1ccc(C(=O)Cc2cccs2)cc1	N=C1C=CC(C(O)=Cc2cccs2)C=C1	35.1	34.9
Nc1ccc(C(=O)Cc2cccs2)cc1	N=C1C=CC(C(=O)Cc2cccs2)=CC1	27.6	27.2
Nc1ccc(C(=O)Cc2cccs2)cc1	N=C1C=CC(C(O)=Cc2cccs2)=CC1	33.5	33.1